Bonds broken and formed (calculated, isolated molecules, 298.15 K, bond dissociation enthalpies in kJ/mol, ±2 kJ/mol):

ON=Cc1ccsc1 + S -> ON=CS + c1ccsc1; broken C-C in ON=Cc1ccsc1 482, S-H in S 380; formed C-S in ON=CS 353, C-H in c1ccsc1 483; ΔH 862 - 836 = 26 kJ/mol

CC=CCOOC + O -> COOCC=CCO + [H][H]; broken C-H in CC=CCOOC 365, O-H in O 496; formed C-O in COOCC=CCO 330, H-H in [H][H] 435; ΔH 861 - 765 = 96 kJ/mol

C=CC(F)CC(F)C=C + BrBr -> C=CC(F)CBr + C=CC(F)Br; broken C-C in C=CC(F)CC(F)C=C 326, Br-Br in BrBr 192; formed C-Br in C=CC(F)CBr 296, C-Br in C=CC(F)Br 229; ΔH 518 - 525 = -7 kJ/mol